# Electron affinities of radicals (calculated, gas phase, 298.15 K, ±3 kJ/mol)

radical	anion	electron affinity (kJ/mol)
[CH2]S(=O)(=O)CC(=O)Nc1cccc(C(F)(F)F)c1	[CH2-]S(=O)(=O)CC(=O)Nc1cccc(C(F)(F)F)c1	291.4
CS(=O)(=O)[CH]C(=O)Nc1cccc(C(F)(F)F)c1	CS(=O)(=O)[CH-]C(=O)Nc1cccc(C(F)(F)F)c1	339.6
CS(=O)(=O)CC(=O)[N]c1cccc(C(F)(F)F)c1	CS(=O)(=O)CC(=O)[N-]c1cccc(C(F)(F)F)c1	344.3